# Geometry, calculated (isolated molecules, Å, at the energy minimum)

23
C7H14O2
H 1.246 2.418 0.910
H -1.854 2.449 0.019
H 0.302 -3.190 1.063
H 0.260 -0.307 -1.414
C 1.222 1.479 0.349
C -0.494 -0.259 -0.625
C -0.703 -1.635 -0.026
H -1.964 0.479 -2.186
H 1.563 1.680 -0.671
C -1.175 1.797 -0.525
O 2.080 0.518 0.969
H -1.570 -1.609 0.644
H 2.071 -1.279 0.146
C -1.752 0.494 -1.119
C -0.184 0.947 0.304
O 1.687 -2.152 0.008
H 2.945 0.912 1.089
H -0.942 -2.335 -0.830
H -0.650 2.385 -1.278
H -0.554 0.768 1.317
H -2.639 0.166 -0.578
H 0.617 -1.566 1.671
C 0.487 -2.159 0.762

Structure: OCC[C@H]1CC[C@@H]1CO

21
C8H9F3O
H -0.676 -1.471 2.096
H 1.122 0.401 1.425
C -0.307 -1.243 1.099
F 2.840 1.192 -0.254
H 0.547 -1.887 0.890
H -1.406 -2.408 -0.385
F 3.452 -0.318 -1.668
C 2.447 0.461 -1.308
C -1.009 -0.357 -1.079
H -2.404 2.555 2.354
C -1.376 -1.395 0.008
C 0.151 0.218 0.968
H 0.259 1.429 -0.873
H -2.360 -1.172 0.416
C 0.215 0.390 -0.555
F 2.218 1.330 -2.301
C -1.673 1.894 1.958
H -1.820 0.351 -1.231
C -0.835 1.144 1.524
O 1.389 -0.307 -1.044
H -0.774 -0.808 -2.040

Structure: C#C[C@H]1CCC[C@@H]1OC(F)(F)F

19
C5H10O4
H 2.009 0.753 0.027
H 0.412 -2.560 0.430
O -0.107 2.691 -0.806
H 1.599 -1.673 -0.526
C 0.575 -1.646 -0.141
C 0.303 1.428 -0.961
C 0.403 -0.455 0.803
H -1.099 0.421 2.077
O -0.360 -1.690 -1.208
H -1.843 -0.509 -0.451
O 0.216 0.855 -2.024
C -1.040 -0.313 1.274
H -0.134 -0.957 -1.798
H 1.006 -0.693 1.686
H -0.497 2.960 -1.648
H -1.387 -1.272 1.672
C 0.954 0.878 0.280
H 0.888 1.631 1.063
O -1.899 0.151 0.250

Structure: O=C(O)CC(CO)CO